Conformers (calculated, isolated molecules, atoms numbered as in the SMILES, hydrogens last, from a machine-learned potential, ±0.4 kJ/mol)

CN(c1cc[nH]c1)[C@@](C)(N)[C@H]1C[C@@H](O)S1:

conformer	shape	energy above the lowest (kJ/mol)
1	C1-N2-C3-C4 40°; C1-N2-C8-C9 49°; N2-C8-N10-H26 54°; N2-C8-C11-C12 173°; C12-C13-O14-H32 48°; hydrogen bond O14-H···N10 2.02 Å	0.0
2	C1-N2-C3-C4 143°; C1-N2-C8-C9 69°; N2-C8-N10-H26 -73°; N2-C8-C11-C12 -171°; C12-C13-O14-H32 42°; hydrogen bond O14-H···N10 2.06 Å	0.7
3	C1-N2-C3-C4 135°; C1-N2-C8-C9 54°; N2-C8-N10-H26 -71°; N2-C8-C11-C12 -174°; C12-C13-O14-H32 43°; hydrogen bond O14-H···N10 2.04 Å	1.4
4	C1-N2-C3-C4 54°; C1-N2-C8-C9 -62°; N2-C8-N10-H26 71°; N2-C8-C11-C12 -170°; C12-C13-O14-H32 -176°	14.2
5	C1-N2-C3-C4 140°; C1-N2-C8-C9 -174°; N2-C8-N10-H26 -47°; N2-C8-C11-C12 179°; C12-C13-O14-H32 -172°	19.6

CN(c1cc[nH]c1)[C@@](C)(N)[C@H]1C[C@H](O)S1:

conformer	shape	energy above the lowest (kJ/mol)
1	C1-N2-C3-C4 144°; C1-N2-C8-C9 67°; N2-C8-N10-H26 -63°; N2-C8-C11-C12 -165°; C12-C13-O14-H32 -164°	0.0
2	C1-N2-C3-C4 55°; C1-N2-C8-C9 174°; N2-C8-N10-H26 172°; N2-C8-C11-C12 66°; C12-C13-O14-H32 -56°	1.3
3	C1-N2-C3-C4 37°; C1-N2-C8-C9 48°; N2-C8-N10-H26 -56°; N2-C8-C11-C12 176°; C12-C13-O14-H32 172°	5.5

C=CCN(C)C(=O)CS:

conformer	shape	energy above the lowest (kJ/mol)
1	C1-C2-C3-N4 -8°; C2-C3-N4-C5 -77°; C3-N4-C6-O7 1°; N4-C6-C8-S9 86°; C6-C8-S9-H20 53°	0.0
2	C1-C2-C3-N4 118°; C2-C3-N4-C5 -70°; C3-N4-C6-O7 3°; N4-C6-C8-S9 -81°; C6-C8-S9-H20 -54°	1.7
3	C1-C2-C3-N4 -119°; C2-C3-N4-C5 64°; C3-N4-C6-O7 169°; N4-C6-C8-S9 83°; C6-C8-S9-H20 56°	2.1
4	C1-C2-C3-N4 131°; C2-C3-N4-C5 95°; C3-N4-C6-O7 -178°; N4-C6-C8-S9 -85°; C6-C8-S9-H20 -54°	2.3
5	C1-C2-C3-N4 119°; C2-C3-N4-C5 -82°; C3-N4-C6-O7 176°; N4-C6-C8-S9 85°; C6-C8-S9-H20 53°	2.5

c1cc(/N=N/[C@@H]2Cc3nncnc3N2)[nH]n1:

conformer	shape	energy above the lowest (kJ/mol)
1	C2-C3-N4-N5 180°; N4-N5-C6-C7 121°	0.0
2	C2-C3-N4-N5 180°; N4-N5-C6-C7 -120°	0.7
3	C2-C3-N4-N5 -1°; N4-N5-C6-C7 -124°	4.4